Computed reaction enthalpies from bond strengths (isolated molecules, 298.15 K, bond dissociation enthalpies in kcal/mol, from a machine-learned potential, ±0.5 kcal/mol)

C#CCC=CC(O)C=C + OO -> C=CC(O)C=CCO + C#CO
Broken: C-C in C#CCC=CC(O)C=C 110.5, O-O in OO 50.1
Formed: C-O in C=CC(O)C=CCO 79.3, C-O in C#CO 122.4
ΔH = 160.6 - 201.7 = -41.1 kcal/mol